Heats of reaction, computed (gas phase, 298.15 K, from a machine-learned potential, ±0.7 kcal/mol)

reaction: reaction enthalpy (kcal/mol)
- CN(C)CC(=O)C=CC(S)Cl + Cl -> CN(C)CC(=O)C=CCS + ClCl: 26.7
- C=CC(=O)CN(C)C + CCS -> CN(C)CC(=O)C=CCS + C: -5.7
- CN(C)CC(=O)CC(Cl)CS -> CN(C)CC(=O)C=CCS + Cl: 12.9
- CN=C(C=CCS)CN(C)C + O -> CN(C)CC(=O)C=CCS + CN: 0.8
- CN(C)CC(O)C=CCS(C)(=O)=O -> CN(C)CC(=O)C=CCS(C)(=O)=O + [H][H]: 15.6
- CN(C)CC(C=CCS(C)(=O)=O)=NO + O -> CN(C)CC(=O)C=CCS(C)(=O)=O + NO: 11.0
- CN(C)CC(=O)CC(O)CS(C)(=O)=O -> CN(C)CC(=O)C=CCS(C)(=O)=O + O: 11.9
- COC(O)(C=CCS(C)(=O)=O)CN(C)C -> CN(C)CC(=O)C=CCS(C)(=O)=O + CO: 10.4
- CN(C)CC(=O)C(Cl)CC[N+](=O)[O-] -> CN(C)CC(=O)C=CC[N+](=O)[O-] + Cl: 13.0
- CN(C)CC(=O)C(Br)C(Br)C[N+](=O)[O-] -> CN(C)CC(=O)C=CC[N+](=O)[O-] + BrBr: 23.2
- CN(C)CC(=O)CC(O)C[N+](=O)[O-] -> CN(C)CC(=O)C=CC[N+](=O)[O-] + O: 12.9
- CN(C)CC(=O)C1CC=CCC1C[N+](=O)[O-] -> CN(C)CC(=O)C=CC[N+](=O)[O-] + C=CC=C: 41.7
- CN(C)CC=CC(O)CC#N -> CN(C)CC=CC(=O)CC#N + [H][H]: 14.3
- CN(C)CC(Cl)CC(=O)CC#N -> CN(C)CC=CC(=O)CC#N + Cl: 15.9
- CCC#N + CN(C)CC=CC=O -> CN(C)CC=CC(=O)CC#N + C: -5.3
- CN(C)CC=CC(CC#N)=NO + O -> CN(C)CC=CC(=O)CC#N + NO: 12.3